Enthalpies of isomers, computed (gas phase, 298.15 K)

C9H17OP (±0.5 kcal/mol)

| isomer | relative enthalpy (kcal/mol) |
| --- | --- |
| COC[C@@H]1C[C@H]1/C=C/P(C)C | 49.6 |
| COC/C=C/[C@@H]1C[C@H]1P(C)C | 49.5 |
| C=C(CO/C=C\CC)P(C)C | 41.5 |
| CP(C)/C=C/[C@@H](O)C1CCC1 | 37.8 |
| CP(C)[C@@]12CCC[C@@H]1COC2 | 11.5 |
| CC[C@@H]1CC[C@H](P(C)C)C1=O | 0.0 |

C5H11NOSi (±0.18 kcal/mol)

| isomer | relative enthalpy (kcal/mol) |
| --- | --- |
| C/N=C(/[SiH3])C[C@@H]1CO1 | 2.6 |
| C/N=C(\[SiH3])C[C@@H]1CO1 | 0.0 |

C15H22N2OS (±0.3 kcal/mol)

| isomer | relative enthalpy (kcal/mol) |
| --- | --- |
| CCc1ccc(C(C)=O)c(C[C@@H]2CSCN[C@H]2N)c1 | 1.3 |
| CCc1ccc(C(C)=O)c(C[C@@H]2CSCN[C@@H]2N)c1 | 0.0 |

C10H14F3NO (±0.2 kcal/mol)

| isomer | relative enthalpy (kcal/mol) |
| --- | --- |
| C=C[C@@H](N/C=C/OC(F)(F)F)C1CCC1 | 2.6 |
| C=C[C@@H](N/C=C\OC(F)(F)F)C1CCC1 | 0.0 |

C11H16ClF2N3O3 (±0.3 kcal/mol)

| isomer | relative enthalpy (kcal/mol) |
| --- | --- |
| N#CO/N=C(/[C@@H](COCN)C(F)F)[C@H]1CCOC[C@H]1Cl | 3.7 |
| N#CO/N=C(/[C@@H](COCN)C(F)F)[C@H]1CCOC[C@@H]1Cl | 3.7 |
| N#CO/N=C(/[C@H]1CCOC[C@@H]1Cl)[C@H](COCN)C(F)F | 0.0 |

C13H14O2 (±0.2 kcal/mol)

| isomer | relative enthalpy (kcal/mol) |
| --- | --- |
| C=C(C)/C=C\c1cccc(C(=O)OC)c1 | 5.9 |
| C=C(C)/C=C/c1cccc(C(=O)OC)c1 | 0.0 |

C12H12O (±0.2 kcal/mol)

| isomer | relative enthalpy (kcal/mol) |
| --- | --- |
| CC#C/C=C/COc1ccccc1 | 0.9 |
| CC#C/C=C\COc1ccccc1 | 0.0 |

C11H9F3N2O2 (±0.3 kcal/mol)

| isomer | relative enthalpy (kcal/mol) |
| --- | --- |
| N[C@@H]1C(=O)NC(=O)[C@@H]1c1ccc(C(F)(F)F)cc1 | 1.3 |
| N[C@@H]1C(=O)NC(=O)[C@H]1c1ccc(C(F)(F)F)cc1 | 0.0 |